# Computed geometry and vibrations (gas phase, Å, at the energy minimum)

## O/N=C/[C@@]1(Cl)[C@@H]2c3oncc3N[C@@H]2S[C@H](Cc2ccncc2)[C@@H]1Br, C15H14BrClN4O2S

Harmonic vibrations (cm^-1): 23, 34, 42, 57, 64, 73, 90, 119, 140, 142, 153, 163, 169, 192, 210, 262, 272, 287, 295, 344, 353, 384, 386, 402, 412, 424, 483, 502, 510, 528, 581, 617, 634, 643, 666, 678, 686, 701, 742, 756, 793, 812, 817, 844, 851, 873, 876, 883, 887, 910, 946, 959, 981, 984, 995, 1006, 1008, 1016, 1035, 1047, 1092, 1101, 1106, 1112, 1135, 1177, 1193, 1202, 1224, 1233, 1237, 1246, 1267, 1275, 1284, 1288, 1306, 1316, 1346, 1356, 1364, 1372, 1381, 1393, 1439, 1441, 1446, 1492, 1531, 1532, 1610, 1647, 1674, 1695, 3026, 3036, 3053, 3080, 3110, 3126, 3140, 3168, 3174, 3185, 3196, 3257, 3537, 3834
Zero-point energy: 176.1 kcal/mol
Entropy at 298.15 K (vibrations below 60 cm^-1 counted as 60): 639.6 J/(mol K)
Rotational constants (GHz): 0.290, 0.142, 0.127

38
O/N=C/[C@@]1(Cl)[C@@H]2c3oncc3N[C@@H]2S[C@H](Cc2ccncc2)[C@@H]1Br C15H14BrClN4O2S
C 1.3895 2.4217 2.3196
H 2.4532 2.9624 -0.8326
O -0.5226 -2.5128 -3.3092
H 4.5654 3.2576 0.4294
H 2.7110 2.5052 4.0105
C 1.2953 2.5516 0.9350
C -2.4942 -1.7613 -2.6272
C -1.0597 -1.9880 -0.7928
C -0.0083 2.3253 0.2204
H -0.8050 2.8875 0.7104
C 2.6210 2.5998 2.9360
C 0.3230 -1.8083 1.3036
H -1.2570 -2.9881 -0.3926
H 0.0606 2.6712 -0.8105
N -1.3727 -2.4975 -4.4244
H 0.5164 2.1921 2.9170
S -1.9987 0.6834 -0.5924
C 2.4626 2.8571 0.2436
C 3.6488 3.0182 0.9527
H -2.7020 -1.3480 0.5272
N -0.6853 -2.2836 1.9140
H -3.9748 -0.7199 -1.6505
Cl 1.5616 -2.5981 -0.8539
Br 1.0173 0.3755 -2.2291
H -0.5206 0.5379 1.2775
C -0.4010 0.8446 0.2346
C -1.2248 -2.0385 -2.2775
C -2.3137 -1.1177 -0.4586
C -2.5460 -2.0678 -4.0042
N -3.2964 -1.4563 -1.5069
H -1.2172 -2.8381 3.6084
H 1.2529 -1.5881 1.8230
O -0.4063 -2.4513 3.2690
N 3.7462 2.8931 2.2775
C 0.6542 -0.0731 -0.3770
H -3.3479 -1.9932 -4.7186
H 1.6074 0.0903 0.1266
C 0.2677 -1.5449 -0.1779

## O/N=C/[C@@]1(Cl)CCC[C@@H]2C[C@]2(O[C@@]23CCCCC[C@H]2SCN3)CC1, C18H29ClN2O2S

Harmonic vibrations (cm^-1): 10, 39, 46, 61, 84, 94, 98, 118, 138, 150, 162, 177, 200, 217, 224, 227, 250, 272, 288, 307, 317, 344, 367, 371, 380, 384, 393, 409, 411, 423, 450, 472, 483, 519, 528, 534, 557, 594, 609, 631, 650, 687, 717, 731, 755, 769, 788, 794, 798, 823, 863, 880, 888, 899, 904, 924, 927, 953, 957, 961, 968, 974, 984, 1008, 1028, 1037, 1043, 1048, 1066, 1073, 1079, 1090, 1104, 1112, 1124, 1140, 1151, 1157, 1165, 1183, 1193, 1205, 1209, 1222, 1237, 1240, 1251, 1252, 1277, 1279, 1292, 1296, 1307, 1317, 1326, 1331, 1335, 1366, 1370, 1381, 1381, 1383, 1389, 1393, 1402, 1406, 1407, 1409, 1429, 1439, 1481, 1483, 1484, 1489, 1489, 1494, 1496, 1499, 1504, 1507, 1521, 1526, 1529, 1694, 3014, 3017, 3023, 3032, 3032, 3034, 3042, 3048, 3051, 3058, 3058, 3064, 3067, 3070, 3073, 3077, 3080, 3084, 3095, 3100, 3120, 3123, 3127, 3144, 3148, 3154, 3234, 3574, 3841
Zero-point energy: 288.8 kcal/mol
Entropy at 298.15 K (vibrations below 60 cm^-1 counted as 60): 660.3 J/(mol K)
Rotational constants (GHz): 0.359, 0.131, 0.120

53
O/N=C/[C@@]1(Cl)CCC[C@@H]2C[C@]2(O[C@@]23CCCCC[C@H]2SCN3)CC1 C18H29ClN2O2S
C 2.0947 1.9293 1.4427
N -0.0108 1.8189 0.2466
H 0.6164 -0.0164 -3.6271
H 1.8497 2.7546 2.1141
C -2.0981 -0.6704 -0.5157
H -0.7068 2.3727 0.7218
H -2.2360 -3.0937 -3.0171
H -0.1140 2.0911 2.8996
H -1.7799 0.2706 -0.9528
H 1.9941 1.6338 4.3565
C 0.7384 2.6501 -0.6878
H -0.1385 0.2347 4.4770
C 3.3136 1.1779 1.9773
H -2.9120 -0.4265 0.1661
C -2.6864 -1.5632 -1.6070
C -0.7484 -1.5960 -3.3429
C -1.6742 -2.3805 -2.4115
C -0.0198 1.0652 2.5298
C 0.7959 1.1268 1.2310
H -4.1946 -1.4218 -3.2429
C -3.6101 -0.8374 -2.5358
Cl -3.7386 -2.8065 -0.7744
H -1.0124 -1.0453 1.2987
C 3.0593 0.1933 3.1252
H 0.6881 2.2595 -1.7035
H -1.3210 -1.2780 -4.2172
H -0.0035 -2.3057 -3.7108
H 4.0330 1.9337 2.3000
H 3.7749 0.6368 1.1517
C -0.0256 -0.3592 -2.8115
C -0.9284 -1.3002 0.2458
H -0.7465 0.4456 -2.6533
C 0.4649 -0.8542 -0.1862
O 1.2029 -0.1763 0.8100
H 0.3462 3.6658 -0.6849
C 1.3582 -1.7718 -0.9696
C 0.8621 -0.4838 -1.5891
N -3.6857 0.4319 -2.5150
H 2.1376 0.0355 5.0477
H 0.5694 -0.8503 3.2952
H 2.8149 -0.7817 2.7034
S 2.4893 2.6254 -0.1861
H 2.3974 -1.8176 -0.6805
O -4.5816 0.8821 -3.4932
C 0.5523 0.1882 3.6326
H 0.9299 -2.7070 -1.2999
H -4.5580 1.8344 -3.3758
H 1.6286 0.2809 -1.5619
H -1.1008 -2.9782 -1.7069
H -1.0020 -2.3879 0.2210
H -1.0295 0.7284 2.2856
C 1.9532 0.5673 4.1127
H 3.9982 0.0753 3.6686

## O/N=C/[C@@]1(Cl)CCCS1, C5H8ClNOS

Harmonic vibrations (cm^-1): 67, 95, 155, 179, 220, 244, 348, 355, 401, 407, 411, 513, 552, 679, 699, 760, 870, 880, 926, 952, 974, 1024, 1050, 1067, 1147, 1187, 1228, 1263, 1285, 1301, 1348, 1367, 1440, 1480, 1491, 1506, 1694, 3064, 3066, 3070, 3114, 3133, 3137, 3143, 3843
Zero-point energy: 81.7 kcal/mol
Entropy at 298.15 K (vibrations below 60 cm^-1 counted as 60): 402.6 J/(mol K)
Rotational constants (GHz): 1.645, 0.851, 0.744

17
O/N=C/[C@@]1(Cl)CCCS1 C5H8ClNOS
Cl 1.0863 -2.1778 0.4582
C -0.8532 -1.2513 -1.0801
S -1.1018 -0.4279 1.4969
H 1.6044 1.9923 1.1675
H -0.7564 1.9431 1.6984
H 1.6656 0.2408 -0.7684
C 1.1426 1.0074 1.2231
N -0.7713 -0.6324 -2.1872
C 0.7973 0.4679 -0.1550
H 1.8339 0.3306 1.7245
C -0.0305 -0.7886 0.0764
C -0.1760 1.0677 1.9837
H 0.1725 1.1809 -0.6942
H -0.0479 1.0596 3.0627
O -1.6136 -1.2166 -3.1372
H -1.4569 -0.6778 -3.9156
H -1.4952 -2.1180 -0.9538

## O/N=C\[C@@]1(Cl)CCCS1, C5H8ClNOS

Harmonic vibrations (cm^-1): 80, 100, 149, 209, 218, 249, 319, 372, 395, 449, 531, 541, 567, 695, 706, 759, 864, 874, 908, 942, 954, 1031, 1042, 1105, 1115, 1150, 1212, 1267, 1300, 1340, 1346, 1371, 1383, 1480, 1491, 1507, 1697, 3036, 3064, 3066, 3112, 3117, 3132, 3182, 3838
Zero-point energy: 81.9 kcal/mol
Entropy at 298.15 K (vibrations below 60 cm^-1 counted as 60): 396.0 J/(mol K)
Rotational constants (GHz): 1.777, 1.032, 0.872

17
O/N=C\[C@@]1(Cl)CCCS1 C5H8ClNOS
Cl -1.5191 1.2323 1.1464
C -0.3480 -0.0218 0.5346
H 1.7656 -0.1272 0.2870
H -2.8414 -2.5707 1.3430
H -0.0603 0.8119 -2.8564
H 1.2271 1.3095 1.1779
H 1.2138 -0.3010 -2.3314
C -0.2771 -1.1025 1.5745
H 0.2350 2.2171 -0.9171
O -2.2852 -1.8437 1.0534
C 0.4155 0.3569 -1.9916
C 1.0052 0.6569 0.3354
S -0.8287 -0.6405 -1.1012
H 0.6176 -1.1569 2.1818
N -1.1576 -1.9808 1.8558
H 1.9040 1.7757 -1.2975
C 0.9336 1.3848 -0.9946

## O/N=C\[C@@]1(Cl)CCc2c[nH]nc2NC1, C8H11ClN4O

Harmonic vibrations (cm^-1): 37, 69, 118, 176, 193, 212, 237, 261, 279, 331, 372, 392, 402, 423, 434, 499, 514, 565, 618, 654, 660, 704, 745, 769, 804, 816, 838, 890, 911, 937, 952, 992, 1014, 1025, 1075, 1104, 1142, 1162, 1208, 1228, 1253, 1282, 1328, 1332, 1350, 1354, 1373, 1395, 1396, 1409, 1483, 1485, 1495, 1500, 1502, 1565, 1641, 1703, 3013, 3033, 3053, 3086, 3105, 3150, 3190, 3259, 3573, 3702, 3841
Zero-point energy: 125.2 kcal/mol
Entropy at 298.15 K (vibrations below 60 cm^-1 counted as 60): 455.9 J/(mol K)
Rotational constants (GHz): 1.233, 0.402, 0.364

25
O/N=C\[C@@]1(Cl)CCc2c[nH]nc2NC1 C8H11ClN4O
C 1.0818 -0.6105 -0.8144
H -0.2131 -2.0606 1.0714
C 1.0628 0.8598 -0.3965
N 0.4193 1.7898 3.0809
H -2.2757 -0.3486 -1.3511
C 1.2011 1.8794 1.9840
H 1.6589 -1.1942 -0.0941
H -1.7971 -2.1870 0.2975
N -0.6263 0.9530 2.9129
H 1.5647 -0.6996 -1.7820
C -1.2991 -0.5306 -1.7800
C 0.6346 1.0787 1.0167
H -0.0100 0.0445 -4.3986
Cl -0.0489 -2.9056 -1.6305
N -1.1801 -0.0833 -2.9687
H 0.5437 2.2384 3.9672
H 0.4123 1.4138 -1.0786
C -0.3020 -1.2593 -0.9146
N -1.4460 -0.3154 1.0854
C -0.9446 -1.5284 0.4545
H 2.0669 1.2628 -0.5306
C -0.4994 0.5328 1.6608
H 2.0789 2.5016 1.9620
H -2.1693 -0.5228 1.7582
O 0.0867 -0.3088 -3.5117

## O/N=C/[C@@]1(F)C[C@H](Cl)CCC[C@@H]1Cl, C8H12Cl2FNO

Harmonic vibrations (cm^-1): 50, 51, 74, 140, 164, 193, 199, 240, 248, 266, 298, 326, 369, 384, 408, 429, 438, 474, 509, 571, 654, 762, 767, 834, 858, 865, 912, 942, 948, 969, 995, 1020, 1068, 1104, 1115, 1140, 1161, 1185, 1231, 1242, 1260, 1273, 1282, 1292, 1325, 1339, 1364, 1389, 1394, 1398, 1402, 1447, 1482, 1493, 1497, 1508, 1701, 3026, 3041, 3056, 3070, 3078, 3085, 3092, 3106, 3113, 3143, 3156, 3836
Zero-point energy: 124.7 kcal/mol
Entropy at 298.15 K (vibrations below 60 cm^-1 counted as 60): 478.1 J/(mol K)
Rotational constants (GHz): 0.707, 0.490, 0.338

25
O/N=C/[C@@]1(F)C[C@H](Cl)CCC[C@@H]1Cl C8H12Cl2FNO
H -2.6705 -0.5077 1.5863
C 1.1694 0.5682 0.6203
C 0.8357 0.4178 -0.8679
H -2.5586 0.9451 0.6126
H 1.6739 -3.4088 -2.5001
C -0.6518 0.1838 -1.1385
C 0.2181 1.4676 1.4016
H -0.7328 -0.2627 -2.1249
C -1.4074 -0.6759 -0.1288
C -1.9747 0.1242 1.0352
H -0.1375 2.2783 0.7632
C -0.9355 0.6712 2.0094
H 1.1708 -0.4293 1.0591
H -1.1227 1.1663 -1.1818
N 1.2149 -1.7582 -1.7808
H 2.7730 -0.4089 -1.6239
H -0.8006 -1.5135 0.2106
F 1.1517 1.6175 -1.5052
H 0.7825 1.9271 2.2106
H -1.4570 1.3069 2.7260
C 1.7203 -0.6309 -1.4827
Cl -2.7950 -1.4401 -0.9841
O 2.1827 -2.6226 -2.2883
Cl 2.8614 1.1393 0.7848
H -0.5104 -0.1546 2.5869